## Conformers, calculated (gas phase, atoms numbered as in the SMILES, hydrogens last, from a machine-learned potential, ±0.004 eV)

### COc1nc(Br)ncc1/N=C/c1cccc2nnoc12

conformer: shape | ΔE (eV)
1: C1-O2-C3-N4 -1°; C8-C9-N10-C11 -177°; N10-C11-C12-C13 0° | 0.000
2: C1-O2-C3-N4 -1°; C8-C9-N10-C11 -174°; N10-C11-C12-C13 -179° | 0.061
3: C1-O2-C3-N4 3°; C8-C9-N10-C11 160°; N10-C11-C12-C13 178° | 0.065

### COc1nc(C#N)nnc1OCN(C)C#CC(=O)O

1: C1-O2-C3-N4 -1°; N9-C10-O11-C12 1°; C10-O11-C12-N13 179°; O11-C12-N13-C14 69°; C16-C17-O19-H28 180° | 0.000
2: C1-O2-C3-N4 0°; N9-C10-O11-C12 2°; C10-O11-C12-N13 179°; O11-C12-N13-C14 69°; C16-C17-O19-H28 -180° | 0.002
3: C1-O2-C3-N4 0°; N9-C10-O11-C12 33°; C10-O11-C12-N13 93°; O11-C12-N13-C14 75°; C16-C17-O19-H28 -179° | 0.037
4: C1-O2-C3-N4 0°; N9-C10-O11-C12 14°; C10-O11-C12-N13 95°; O11-C12-N13-C14 67°; C16-C17-O19-H28 180° | 0.048
5: C1-O2-C3-N4 0°; N9-C10-O11-C12 17°; C10-O11-C12-N13 100°; O11-C12-N13-C14 69°; C16-C17-O19-H28 -180° | 0.071

### COc1nc(C(=O)CF)n(C(=O)O)n1

1: C1-O2-C3-N4 0°; N4-C5-C6-O7 -61°; C5-C6-C8-F9 -6°; C5-N10-C11-O12 0°; N10-C11-O13-H20 1°; hydrogen bond O13-H···N14 2.01 Å | 0.000
2: C1-O2-C3-N4 180°; N4-C5-C6-O7 65°; C5-C6-C8-F9 5°; C5-N10-C11-O12 0°; N10-C11-O13-H20 0°; hydrogen bond O13-H···N14 2.03 Å | 0.003
3: C1-O2-C3-N4 -2°; N4-C5-C6-O7 62°; C5-C6-C8-F9 3°; C5-N10-C11-O12 2°; N10-C11-O13-H20 -180° | 0.148
4: C1-O2-C3-N4 -2°; N4-C5-C6-O7 40°; C5-C6-C8-F9 144°; C5-N10-C11-O12 -5°; N10-C11-O13-H20 -1°; hydrogen bond O13-H···N14 1.96 Å | 0.149

### COc1nc(C(=O)N(C(C)=O)c2ncns2)no1

1: C1-O2-C3-N4 0°; N4-C5-C6-O7 -32°; C5-C6-N8-C9 128°; C6-N8-C9-C10 0°; C6-N8-C12-N13 -9° | 0.000
2: C1-O2-C3-N4 2°; N4-C5-C6-O7 148°; C5-C6-N8-C9 131°; C6-N8-C9-C10 3°; C6-N8-C12-N13 -12° | 0.004
3: C1-O2-C3-N4 -180°; N4-C5-C6-O7 146°; C5-C6-N8-C9 132°; C6-N8-C9-C10 2°; C6-N8-C12-N13 -11° | 0.111
4: C1-O2-C3-N4 179°; N4-C5-C6-O7 33°; C5-C6-N8-C9 -129°; C6-N8-C9-C10 -1°; C6-N8-C12-N13 9° | 0.122